Reaction thermochemistry (computed, gas phase, 298.15 K, ±0.02 to 0.05 eV)

| reaction | type | heat of reaction (eV) |
| --- | --- | --- |
| O=C(Nc1ncsn1)c1ccc2c(c1)CCNC2 + chlorine (ClCl) → O=C(Nc1ncsn1)c1ccc2c(c1)CCNC2Cl + hydrogen chloride (Cl) | chlorination of a saturated carbon | -1.547 |
| O=C(Nc1ncsn1)c1ccc2c(c1)CCNC2 + chlorine (ClCl) → O=C(Nc1nsc(Cl)n1)c1ccc2c(c1)CCNC2 + hydrogen chloride (Cl) | chlorination of the aromatic ring | -1.146 |
| O=C(Nc1ncsn1)c1ccc2c(c1)CCNC2 + nitric acid (O[N+](=O)[O-]) → O=C(Nc1ncsn1)c1ccc2c(c1[N+](=O)[O-])CCNC2 + water (O) | nitration of the aromatic ring with nitric acid | -1.058 |
| O=C(Nc1ncsn1)c1ccc2c(c1)CCNC2 + nitric acid (O[N+](=O)[O-]) → O=C(Nc1ncsn1)c1cc2c(cc1[N+](=O)[O-])CNCC2 + water (O) | nitration of the aromatic ring with nitric acid | -1.217 |
| O=C(Nc1ncsn1)c1ccc2c(c1)CCNC2 + water (O) → Nc1ncsn1 + O=C(O)c1ccc2c(c1)CCNC2 | hydrolysis of the C(=O)-N bond | -0.211 |
| O=C(Nc1ncsn1)c1ccc2c(c1)CCNC2 + methane (C) → Cc1ccc2c(c1)CCNC2 + O=CNc1ncsn1 | exchange of groups with methane | 0.241 |
| O=C(Nc1ncsn1)c1ccc2c(c1)CCNC2 + chlorine (ClCl) → O=C(Nc1ncsn1)c1ccc2c(c1)CC(Cl)NC2 + hydrogen chloride (Cl) | chlorination of a saturated carbon | -1.555 |
| O=C(Nc1ncsn1)c1ccc2c(c1)CCNC2 + chlorine (ClCl) → O=C(Nc1ncsn1)c1cc(Cl)c2c(c1)CCNC2 + hydrogen chloride (Cl) | chlorination of the aromatic ring | -1.281 |
| COC(S)NC(=O)c1ccccc1 + methane (C) → COC(S)NC=O + toluene (Cc1ccccc1) | exchange of groups with methane | 0.387 |
| COC(S)NC(=O)c1ccccc1 + nitric acid (O[N+](=O)[O-]) → COC(S)NC(=O)c1ccccc1[N+](=O)[O-] + water (O) | nitration of the aromatic ring with nitric acid | -1.088 |
| COC(S)NC(=O)c1ccccc1 + chlorine (ClCl) → O=C(NC(S)OCCl)c1ccccc1 + hydrogen chloride (Cl) | chlorination of a saturated carbon | -1.324 |
| COC(S)NC(=O)c1ccccc1 + chlorine (ClCl) → COC(S)(Cl)NC(=O)c1ccccc1 + hydrogen chloride (Cl) | chlorination of a saturated carbon | -1.221 |
| COC(S)NC(=O)c1ccccc1 + chlorine (ClCl) → COC(S)NC(=O)c1cccc(Cl)c1 + hydrogen chloride (Cl) | chlorination of the aromatic ring | -1.254 |
| COC(S)NC(=O)c1ccccc1 + nitric acid (O[N+](=O)[O-]) → COC(S)NC(=O)c1ccc([N+](=O)[O-])cc1 + water (O) | nitration of the aromatic ring with nitric acid | -1.262 |
| COC(S)NC(=O)c1ccccc1 + chlorine (ClCl) → COC(S)NC(=O)c1ccc(Cl)cc1 + hydrogen chloride (Cl) | chlorination of the aromatic ring | -1.267 |
| COC(S)NC(=O)c1ccccc1 + water (O) → COC(N)S + benzoic acid (O=C(O)c1ccccc1) | hydrolysis of the C(=O)-N bond | 0.082 |
| O=C1CC(C(F)(F)F)CN1Br + methane (C) → CC1CC(=O)N(Br)C1 + fluoroform (FC(F)F) | exchange of groups with methane | 0.297 |
| O=C1CC(C(F)(F)F)CN1Br + chlorine (ClCl) → O=C1CC(Cl)(C(F)(F)F)CN1Br + hydrogen chloride (Cl) | chlorination of a saturated carbon | -1.080 |
| O=C1CC(C(F)(F)F)CN1Br + chlorine (ClCl) → O=C1CC(C(F)(F)F)C(Cl)N1Br + hydrogen chloride (Cl) | chlorination of a saturated carbon | -1.295 |
| COC(O)CC#N + chlorine (ClCl) → COC(O)(Cl)CC#N + hydrogen chloride (Cl) | chlorination of a saturated carbon | -1.407 |
| COC(O)CC#N + chlorine (ClCl) → COC(O)C(Cl)C#N + hydrogen chloride (Cl) | chlorination of a saturated carbon | -0.963 |
| COC(O)CC#N + water (O) → COC(O)CC(N)=O | addition of water to the C≡N bond | -0.889 |
| COC(O)CC#N → COC=CC#N + water (O) | loss of water | 0.544 |
| COC(O)CC#N → COC(=O)CC#N + hydrogen ([H][H]) | loss of hydrogen from the alcohol | 0.234 |
| COC(O)CC#N + methane (C) → acetonitrile (CC#N) + COC(C)O | exchange of groups with methane | 0.030 |
| COC(O)CC#N + methane (C) → hydrogen cyanide (C#N) + CCC(O)OC | exchange of groups with methane | 0.383 |
| C=CC=C(C(=O)Oc1ccccc1)C(F)F + 1,3-butadiene (C=CC=C) → C=CC1CC=CCC1(C(=O)Oc1ccccc1)C(F)F | Diels-Alder reaction with 1,3-butadiene | -1.530 |
| C=CC=C(C(=O)Oc1ccccc1)C(F)F + chlorine (ClCl) → C=CC=C(C(=O)Oc1ccccc1)C(F)(F)Cl + hydrogen chloride (Cl) | chlorination of a saturated carbon | -1.121 |
| C=CC=C(C(=O)Oc1ccccc1)C(F)F + methane (C) → C=CC=C(C)C(F)F + O=COc1ccccc1 | exchange of groups with methane | 0.288 |
| C=CC=C(C(=O)Oc1ccccc1)C(F)F + hydrogen ([H][H]) → C=CCC(C(=O)Oc1ccccc1)C(F)F | hydrogenation of the C=C bond | -1.145 |
| C=CC=C(C(=O)Oc1ccccc1)C(F)F + hydrogen bromide (Br) → C=CCC(Br)(C(=O)Oc1ccccc1)C(F)F | addition of hydrogen bromide to the C=C bond | -0.366 |
| C=CC=C(C(=O)Oc1ccccc1)C(F)F + bromine (BrBr) → O=C(Oc1ccccc1)C(=CC(Br)CBr)C(F)F | addition of bromine to the C=C bond | -1.018 |
| C=CC=C(C(=O)Oc1ccccc1)C(F)F + 1,3-butadiene (C=CC=C) → O=C(Oc1ccccc1)C(=CC1CC=CCC1)C(F)F | Diels-Alder reaction with 1,3-butadiene | -1.565 |
| C=CC=C(C(=O)Oc1ccccc1)C(F)F + hydrogen bromide (Br) → C=CC(Br)C(C(=O)Oc1ccccc1)C(F)F | addition of hydrogen bromide to the C=C bond | -0.480 |
| CS(=O)(=O)C(N)CC(F)(F)F + chlorine (ClCl) → CS(=O)(=O)C(N)C(Cl)C(F)(F)F + hydrogen chloride (Cl) | chlorination of a saturated carbon | -0.981 |
| CS(=O)(=O)C(N)CC(F)(F)F + chlorine (ClCl) → NC(CC(F)(F)F)S(=O)(=O)CCl + hydrogen chloride (Cl) | chlorination of a saturated carbon | -0.879 |
| CS(=O)(=O)C(N)CC(F)(F)F + methane (C) → CCC(N)S(C)(=O)=O + fluoroform (FC(F)F) | exchange of groups with methane | 0.324 |
| CS(=O)(=O)C(N)CC(F)(F)F + methane (C) → CCC(F)(F)F + CS(=O)(=O)CN | exchange of groups with methane | 0.127 |
| C#CC1(NC(=O)c2ccccn2)CCCS1 + hydrogen peroxide (OO) → C#CC1(NC(=O)c2ccccn2)CCCS1=O + water (O) | oxidation of the sulfur atom with hydrogen peroxide | -2.247 |
| C#CC1(NC(=O)c2ccccn2)CCCS1 + chlorine (ClCl) → C#CC1(NC(=O)c2ccccn2)CC(Cl)CS1 + hydrogen chloride (Cl) | chlorination of a saturated carbon | -1.306 |
| C#CC1(NC(=O)c2ccccn2)CCCS1 + hydrogen ([H][H]) → C=CC1(NC(=O)c2ccccn2)CCCS1 | hydrogenation of the C#C bond to C=C | -1.931 |
| C#CC1(NC(=O)c2ccccn2)CCCS1 + methane (C) → acetylene (C#C) + CC1(NC(=O)c2ccccn2)CCCS1 | exchange of groups with methane | 0.038 |
| C#CC1(NC(=O)c2ccccn2)CCCS1 + chlorine (ClCl) → C#CC1(NC(=O)c2ccc(Cl)cn2)CCCS1 + hydrogen chloride (Cl) | chlorination of the aromatic ring | -1.213 |
| C#CC1(NC(=O)c2ccccn2)CCCS1 + chlorine (ClCl) → C#CC1(NC(=O)c2ccccn2)CCC(Cl)S1 + hydrogen chloride (Cl) | chlorination of a saturated carbon | -1.240 |
| C#CC1(NC(=O)c2ccccn2)CCCS1 + nitric acid (O[N+](=O)[O-]) → C#CC1(NC(=O)c2ncccc2[N+](=O)[O-])CCCS1 + water (O) | nitration of the aromatic ring with nitric acid | -0.879 |
| CC1CCNCO1 + chlorine (ClCl) → ClCC1CCNCO1 + hydrogen chloride (Cl) | chlorination of a saturated carbon | -1.203 |
| CC1CCNCO1 + chlorine (ClCl) → CC1(Cl)CCNCO1 + hydrogen chloride (Cl) | chlorination of a saturated carbon | -1.535 |
| Cc1ccc(C2COC(=O)C2C(C)(C)C)cc1 + chlorine (ClCl) → Cc1ccc(C2C(Cl)OC(=O)C2C(C)(C)C)cc1 + hydrogen chloride (Cl) | chlorination of a saturated carbon | -1.313 |
| Cc1ccc(C2COC(=O)C2C(C)(C)C)cc1 + methane (C) → isobutane (CC(C)C) + Cc1ccc(C2COC(=O)C2C)cc1 | exchange of groups with methane | 0.158 |
| Cc1ccc(C2COC(=O)C2C(C)(C)C)cc1 + nitric acid (O[N+](=O)[O-]) → Cc1ccc(C2COC(=O)C2C(C)(C)C)cc1[N+](=O)[O-] + water (O) | nitration of the aromatic ring with nitric acid | -1.222 |
| Cc1ccc(C2COC(=O)C2C(C)(C)C)cc1 + chlorine (ClCl) → Cc1ccc(C2(Cl)COC(=O)C2C(C)(C)C)cc1 + hydrogen chloride (Cl) | chlorination of a saturated carbon | -1.094 |
| Cc1ccc(C2COC(=O)C2C(C)(C)C)cc1 + nitric acid (O[N+](=O)[O-]) → Cc1ccc(C2COC(=O)C2C(C)(C)C)c([N+](=O)[O-])c1 + water (O) | nitration of the aromatic ring with nitric acid | -1.201 |
| Cc1ccc(C2COC(=O)C2C(C)(C)C)cc1 + chlorine (ClCl) → Cc1ccc(C2COC(=O)C2C(C)(C)C)cc1Cl + hydrogen chloride (Cl) | chlorination of the aromatic ring | -1.306 |
| Cc1ccc(C2COC(=O)C2C(C)(C)C)cc1 + chlorine (ClCl) → Cc1ccc(C2COC(=O)C2C(C)(C)C)c(Cl)c1 + hydrogen chloride (Cl) | chlorination of the aromatic ring | -1.282 |
| Cc1ccc(C2COC(=O)C2C(C)(C)C)cc1 + methane (C) → ethane (CC) + Cc1ccc(C2COC(=O)C2C(C)C)cc1 | exchange of groups with methane | 0.176 |
| C(=CCC1CC1)=Cc1ccncc1 + hydrogen ([H][H]) → C(=CCC1CC1)Cc1ccncc1 | hydrogenation of the C=C bond | -1.580 |
| C(=CCC1CC1)=Cc1ccncc1 + chlorine (ClCl) → ClC1CC1CC=C=Cc1ccncc1 + hydrogen chloride (Cl) | chlorination of a saturated carbon | -1.240 |
| C(=CCC1CC1)=Cc1ccncc1 + hydrogen chloride (Cl) → ClC(C=CCC1CC1)c1ccncc1 | addition of hydrogen chloride to the C=C bond | -0.906 |
| C(=CCC1CC1)=Cc1ccncc1 + bromine (BrBr) → BrC(=CCC1CC1)C(Br)c1ccncc1 | addition of bromine to the C=C bond | -1.498 |
| C(=CCC1CC1)=Cc1ccncc1 + water (O) → OC(=CCC1CC1)Cc1ccncc1 | addition of water to the C=C bond | -0.983 |
| C(=CCC1CC1)=Cc1ccncc1 + chlorine (ClCl) → ClC1(CC=C=Cc2ccncc2)CC1 + hydrogen chloride (Cl) | chlorination of a saturated carbon | -1.314 |
| C(=CCC1CC1)=Cc1ccncc1 + 1,3-butadiene (C=CC=C) → C1=CCC(c2ccncc2)C(=CCC2CC2)C1 | Diels-Alder reaction with 1,3-butadiene | -2.043 |
| C(=CCC1CC1)=Cc1ccncc1 + hydrogen ([H][H]) → CC(C)CC=C=Cc1ccncc1 | opening of the three-membered ring with hydrogen | -1.646 |
| N#CCC=CC(N)=O + methane (C) → CC=CCC#N + formamide (NC=O) | exchange of groups with methane | 0.375 |
| N#CCC=CC(N)=O + water (O) → N#CCC(O)CC(N)=O | addition of water to the C=C bond | -0.600 |
| N#CCC=CC(N)=O + water (O) → ammonia (N) + N#CCC=CC(=O)O | hydrolysis of the C(=O)-N bond | 0.072 |
| N#CCC=CC(N)=O + 1,3-butadiene (C=CC=C) → N#CCC1CC=CCC1C(N)=O | Diels-Alder reaction with 1,3-butadiene | -1.807 |
| N#CCC=CC(N)=O + hydrogen ([H][H]) → N#CCCCC(N)=O | hydrogenation of the C=C bond | -1.303 |
| N#CCC=CC(N)=O + chlorine (ClCl) → N#CC(Cl)C=CC(N)=O + hydrogen chloride (Cl) | chlorination of a saturated carbon | -0.954 |
| N#CCC=CC(N)=O + hydrogen bromide (Br) → N#CCCC(Br)C(N)=O | addition of hydrogen bromide to the C=C bond | -0.651 |
| N#CCC=CC(N)=O + bromine (BrBr) → N#CCC(Br)C(Br)C(N)=O | addition of bromine to the C=C bond | -1.061 |
| C#Cc1coc(SC)n1 + hydrogen peroxide (OO) → C#Cc1coc(S(C)=O)n1 + water (O) | oxidation of the sulfur atom with hydrogen peroxide | -1.856 |
| C#Cc1coc(SC)n1 + chlorine (ClCl) → C#Cc1nc(SC)oc1Cl + hydrogen chloride (Cl) | chlorination of the aromatic ring | -1.091 |
| C#Cc1coc(SC)n1 + methane (C) → acetylene (C#C) + CSc1nc(C)co1 | exchange of groups with methane | 0.207 |
| C#Cc1coc(SC)n1 + nitric acid (O[N+](=O)[O-]) → C#Cc1nc(SC)oc1[N+](=O)[O-] + water (O) | nitration of the aromatic ring with nitric acid | -0.918 |
| C#Cc1coc(SC)n1 + hydrogen ([H][H]) → C=Cc1coc(SC)n1 | hydrogenation of the C#C bond to C=C | -1.920 |
| C#Cc1coc(SC)n1 + chlorine (ClCl) → C#Cc1coc(SCCl)n1 + hydrogen chloride (Cl) | chlorination of a saturated carbon | -1.066 |